Fish of single atoms of Cl and Na, Na7Cl7, calculated

Start (Å):
Na 5.35 1.20 0.00
Cl 2.86 2.40 -0.04
Na 0.38 3.67 -0.02
Cl -1.64 2.43 0.03
Na -3.86 0.53 0.01
Cl -5.70 -1.19 0.05
Na -7.85 -2.70 -0.01
Cl -7.82 0.00 0.05
Na -7.86 2.67 0.04
Cl -5.83 1.26 -0.05
Na -1.69 -2.36 -0.06
Cl 0.45 -3.67 -0.12
Na 2.88 -2.43 0.03
Cl 5.27 -1.25 -0.06

Relaxed: Na7Cl7
Energy released: 877 kJ/mol, ±2%

Heated to 2200 K, 1.5 ps at each temperature: Na3Cl3, Na3Cl2 and NaCl2

Ladder of single atoms of S, S17

Start (Å):
S 0.04 -0.01 -0.02
S -0.06 2.02 -0.02
S -0.10 3.96 -0.01
S 0.01 5.89 -0.03
S 0.09 7.73 -0.08
S 0.12 9.74 -0.02
S -0.03 11.72 0.11
S 4.07 -0.04 -0.11
S 4.14 1.93 0.09
S 4.12 3.97 -0.09
S 4.13 5.81 -0.03
S 4.10 7.80 0.08
S 4.12 9.74 0.02
S 4.04 11.73 -0.12
S 1.99 2.15 -0.04
S 2.01 6.11 0.12
S 2.05 9.94 0.04

Relaxed: S5 and 4 S3
Energy released: 17.5 eV, ±2%

Relaxed positions (Å):
S 1.94 -0.21 -0.02
S 1.11 1.51 0.02
S -1.00 4.66 0.25
S -1.78 6.01 1.36
S -1.95 7.75 0.59
S 0.46 10.36 0.37
S -0.98 11.21 -0.56
S 5.99 0.59 -0.48
S 4.91 1.80 0.53
S 5.61 3.56 0.82
S 3.19 6.28 -0.06
S 4.08 5.73 -1.67
S 3.15 10.11 -0.67
S 4.64 9.38 0.29
S 1.92 2.88 -1.05
S 1.42 6.99 -0.26
S 2.15 11.57 0.43

Heated to 2200 K, 1.5 ps at each temperature: S8 and 3 S3

Table of single atoms of H and N, H18N4

Start (Å):
H -2.18 -1.54 0.01
H -1.17 -1.46 0.01
H -0.04 -1.49 0.02
H 1.08 -1.52 0.01
H 2.00 -1.54 0.01
H 2.24 -0.58 -0.05
H 2.22 0.44 -0.01
H 2.32 1.53 -0.02
H 1.08 1.41 0.01
H 0.06 1.53 0.06
H -0.93 1.50 -0.06
H -2.01 1.44 0.19
H -2.19 0.71 0.03
H -2.32 -0.33 0.03
N -2.12 -1.38 -1.18
N -2.29 -1.44 -2.25
H -2.12 1.55 -1.14
H -2.23 1.43 -2.15
N 2.15 -1.52 -1.04
N 2.26 -1.55 -2.37
H 2.28 1.40 -1.09
H 2.37 1.52 -2.17

Relaxed: 9 H2 (hydrogen) and 2 N2
Energy released: 2512 kJ/mol, ±2%

Relaxed positions (Å):
H (-4.13, -1.32, 0.47); H (-1.35, -2.53, 1.16); H (-0.65, -2.75, 1.21); H (2.17, -3.19, 1.18); H (2.53, -3.04, 0.55); H (4.28, 0.26, 0.24); H (3.95, -0.10, 0.80); H (2.95, 2.92, 1.04); H (2.93, 3.62, 1.30); H (-0.16, 3.24, 1.11); H (-0.72, 2.90, 1.45); H (-3.44, 2.00, 1.59); H (-3.60, 1.29, 1.70); H (-4.28, -1.49, 1.18); N (-3.96, -2.23, -2.71); N (-4.11, -2.12, -3.79); H (-3.23, 1.80, -3.50); H (-3.19, 1.54, -4.19); N (4.13, -2.73, -1.94); N (3.66, -2.73, -2.93); H (3.27, 2.63, -4.24); H (3.43, 2.15, -4.78)